## Geometry (calculated, isolated molecules, Å, at the energy minimum)

26
C8H14N2O2
O -2.977 2.885 -1.173
H -1.960 2.102 1.698
H 2.715 -1.784 0.011
H 3.487 -0.313 -0.734
H -0.690 -1.240 -1.461
H -0.983 -0.468 3.070
H -2.330 0.324 -1.022
C 0.130 -1.270 -0.744
C -2.418 2.286 -0.272
C 1.378 -0.663 -1.344
H 0.640 -1.021 3.571
C 2.714 -1.064 -0.793
N -2.442 2.666 1.022
N -1.021 0.461 0.637
H 2.013 -2.572 -2.268
H 1.281 0.365 -1.669
H 0.323 -2.313 -0.494
C -0.269 -0.553 0.514
O 0.322 -1.106 1.590
H -0.891 1.287 -1.318
C -1.627 1.020 -0.558
C 2.289 -1.534 -2.158
C 0.079 -0.456 2.834
H 2.774 -1.098 -3.018
H -2.961 3.483 1.279
H 0.423 0.575 2.799

Structure: CO/C(CC1CC1)=N/CC(N)=O

26
C8H14N2O2
C 0.419 0.156 -0.766
H -0.682 -0.826 3.001
H 2.894 0.198 -1.942
H 0.124 -1.964 1.834
H 1.830 -1.080 0.242
H 2.283 -1.475 -1.939
O 0.820 0.004 -2.056
H -1.665 -0.149 -2.324
H -4.228 0.963 0.521
H 2.205 -0.501 -3.417
H 1.580 -0.054 3.803
N -3.304 0.832 0.157
H 2.268 0.609 0.174
H -1.402 1.576 -2.211
H 0.442 1.098 1.899
N -0.773 0.497 -0.511
C 0.855 0.119 1.707
C -1.677 0.693 -1.630
H 2.377 -1.202 2.639
H -2.506 0.700 0.753
C -3.113 0.885 -1.178
C 2.132 -0.472 -2.335
C 0.175 -1.033 2.379
C 1.424 -0.069 0.330
C 1.526 -0.573 2.859
O -4.005 1.065 -1.988

Structure: CO/C(CC1CC1)=N\CC(N)=O

28
C12H14ClN
H 3.222 -2.066 -1.997
H 3.199 -0.224 -4.587
C 3.287 0.172 -3.579
H -4.526 1.771 3.316
H -3.278 -1.583 2.935
C 2.293 -1.522 -1.914
C -2.290 1.529 2.046
N -4.109 0.877 3.513
C 1.201 0.263 -0.360
H 1.136 1.336 -0.218
C 0.298 -0.543 0.212
C -3.055 0.535 2.664
H 0.409 -1.615 0.077
C -1.615 -1.121 1.660
H -0.648 1.992 0.776
H -1.359 -2.163 1.515
Cl 3.352 1.958 -3.749
C -2.702 -0.798 2.461
H 3.302 0.145 -0.895
H 4.241 -0.131 -3.156
H 1.413 -2.138 -1.812
H -2.549 2.569 2.194
C -0.842 -0.138 1.039
C 2.153 -0.248 -2.707
H -4.810 0.161 3.610
C 2.322 -0.196 -1.210
H 1.164 -0.019 -3.080
C -1.209 1.196 1.248

Structure: Nc1ccc(/C=C/[C@H]2C[C@@H]2CCl)cc1

28
C12H14ClN
C -0.373 -0.721 3.591
C -0.625 1.783 -2.893
H -0.872 -1.033 4.504
H 0.702 -0.784 3.728
N -1.365 2.415 -3.895
H -1.003 2.275 -4.824
C 1.729 -0.003 0.219
C 0.899 0.607 -0.827
C 0.041 -1.600 1.174
H 1.209 1.773 -4.012
C -0.130 -2.797 2.072
C -0.458 0.896 -0.648
H -2.252 1.706 -1.495
H -2.353 2.231 -3.858
C -0.829 -1.511 2.410
H 0.725 -3.071 2.677
H -0.506 -1.618 0.241
H 2.763 0.324 0.244
H -0.924 0.700 0.307
H 2.533 0.760 -2.209
H -0.727 -3.625 1.726
C 1.479 0.952 -2.051
H 2.104 -1.265 1.825
C 0.735 1.521 -3.072
C -1.208 1.474 -1.663
C 1.357 -0.932 1.113
Cl -0.757 1.020 3.381
H -1.895 -1.477 2.232

Structure: Nc1ccc(/C=C\[C@H]2C[C@H]2CCl)cc1

28
C12H14ClN
Cl -2.777 -1.262 -2.005
H 1.213 1.809 3.962
C 1.493 -1.293 -0.913
H -2.341 1.004 1.715
H 2.141 -2.028 -1.380
C -1.282 0.857 1.885
N -1.355 2.441 3.722
C 0.800 -0.221 1.258
H 2.467 0.268 2.519
H -0.972 2.572 4.643
H -1.089 -0.532 0.278
H -1.894 -1.109 -4.169
H -0.094 -2.343 -2.872
H 2.340 -1.717 0.933
C 1.589 -1.132 0.415
H 1.883 -1.004 -3.606
C -0.652 1.527 2.935
C 1.002 -0.465 -3.290
C 0.627 -0.533 -1.830
C 1.414 0.434 2.330
H -2.347 2.274 3.763
C -1.547 -0.744 -3.206
H 0.824 0.466 -3.808
H 0.164 0.355 -1.421
C 0.709 1.301 3.150
C -0.193 -1.266 -2.862
H -1.557 0.343 -3.208
C -0.567 -0.002 1.063

Structure: Nc1ccc(/C=C\[C@H]2C[C@@H]2CCl)cc1

15
C5H5ClO4
C 0.680 -0.678 -0.738
Cl -1.352 -2.451 -1.171
O -0.602 -1.386 1.099
H 0.752 -0.757 -1.816
C -0.040 -1.863 -0.114
H -0.629 2.234 1.294
C -0.171 0.482 -0.251
H 1.684 -0.600 -0.321
H -1.018 0.659 -0.921
O 0.046 2.677 0.749
C 0.567 1.806 -0.116
C -0.755 -0.045 1.042
O -1.268 0.586 1.924
H 0.577 -2.719 0.123
O 1.529 2.055 -0.784

Structure: O=C(O)[C@H]1C[C@H](Cl)OC1=O